**Calculated geometry and vibrations (isolated molecules, Å, at the energy minimum)**

CSCBS(C)(=O)=O, C3H9BO2S2:

Harmonic vibrations (cm^-1): 27, 46, 78, 110, 127, 182, 192, 195, 212, 321, 334, 466, 486, 532, 702, 737, 755, 797, 864, 957, 966, 976, 980, 998, 1068, 1107, 1147, 1282, 1326, 1347, 1359, 1402, 1457, 1461, 1476, 1490, 2679, 2978, 3043, 3057, 3058, 3130, 3147, 3163, 3176
Zero-point energy: 3.434 eV
Entropy at 298.15 K (vibrations below 60 cm^-1 counted as 60): 441.0 J/(mol K)
Rotational constants (GHz): 3.764, 0.582, 0.563

17
CSCBS(C)(=O)=O C3H9BO2S2
O -0.24 1.73 1.85
H -0.71 -0.86 -1.11
C 0.03 -0.38 3.36
O -1.92 -0.12 1.67
H -0.59 0.07 4.14
H -0.12 -1.45 3.35
S -0.56 0.31 1.85
B 0.56 -0.22 0.46
C -0.02 -0.02 -0.96
H -0.63 0.89 -1.00
C 0.20 0.17 -3.68
H -0.48 -0.67 -3.77
H 1.07 -0.11 3.50
S 1.25 -0.02 -2.23
H 1.64 -0.62 0.75
H 0.86 0.20 -4.55
H -0.36 1.10 -3.63

O=C[C@@H](/C=C/Cc1ccccc1)C1CC1, C14H16O:

Harmonic vibrations (cm^-1): 9, 17, 34, 61, 66, 99, 160, 164, 190, 258, 282, 309, 341, 408, 412, 417, 481, 530, 590, 629, 683, 710, 762, 774, 793, 829, 840, 858, 865, 908, 928, 930, 957, 968, 987, 994, 1005, 1019, 1042, 1050, 1052, 1075, 1081, 1099, 1132, 1135, 1170, 1176, 1198, 1199, 1214, 1224, 1228, 1249, 1291, 1307, 1327, 1337, 1363, 1366, 1406, 1440, 1476, 1482, 1490, 1520, 1532, 1634, 1653, 1710, 1779, 2919, 3016, 3038, 3085, 3131, 3137, 3140, 3146, 3169, 3170, 3178, 3186, 3195, 3207, 3228, 3242
Zero-point energy: 7.122 eV
Entropy at 298.15 K (vibrations below 60 cm^-1 counted as 60): 511.3 J/(mol K)
Rotational constants (GHz): 1.232, 0.255, 0.224

31
O=C[C@@H](/C=C/Cc1ccccc1)C1CC1 C14H16O
C -0.76 -0.08 -2.96
H -2.66 -1.20 -3.24
H 0.15 3.61 4.05
H -1.20 0.56 -2.21
H -1.65 -3.81 -0.20
O -0.91 -4.25 -2.01
C -0.21 -0.91 0.93
H 0.31 -2.02 -3.00
C 1.16 3.78 2.16
H -1.47 -1.38 -4.61
C -0.96 -1.97 -1.22
H 2.14 3.62 0.26
C 0.55 3.08 3.19
C 0.44 1.70 3.13
H 1.25 4.86 2.21
C -1.63 -1.14 -3.58
H -0.02 0.40 -3.58
H 1.07 -1.95 -0.36
C -0.56 -1.52 -2.60
C 1.67 3.09 1.07
C 0.06 -1.61 -0.17
C -1.20 -3.47 -1.14
C 0.95 0.99 2.04
C 1.55 1.70 1.01
H -1.22 -0.56 1.10
H -1.91 -1.49 -0.93
C 0.82 -0.51 1.95
H -0.03 1.15 3.94
H 1.78 -0.95 1.69
H 1.94 1.17 0.15
H 0.53 -0.90 2.93

CC(C)(C)N(C=O)C(=O)O, C6H11NO3:

Harmonic vibrations (cm^-1): 61, 94, 167, 216, 239, 261, 285, 308, 368, 381, 407, 422, 430, 474, 503, 572, 658, 795, 807, 844, 908, 946, 949, 971, 1036, 1055, 1064, 1082, 1224, 1241, 1259, 1272, 1356, 1405, 1407, 1434, 1460, 1481, 1501, 1506, 1510, 1525, 1529, 1540, 1703, 1848, 3040, 3045, 3049, 3114, 3117, 3120, 3130, 3160, 3175, 3176, 3211
Zero-point energy: 4.763 eV
Entropy at 298.15 K (vibrations below 60 cm^-1 counted as 60): 409.3 J/(mol K)
Rotational constants (GHz): 1.846, 1.224, 0.879

21
CC(C)(C)N(C=O)C(=O)O C6H11NO3
O 1.83 1.17 2.29
H -0.16 -2.23 0.43
C -0.48 -0.20 -0.26
C -1.55 0.89 -0.25
H 1.88 0.09 -1.35
H -1.19 1.77 -0.77
H -1.82 -1.85 -0.03
C -0.94 -1.46 0.47
H 0.07 0.27 -2.33
C 1.95 0.41 -0.31
O -0.32 0.64 2.38
O 3.02 0.82 0.13
H 2.54 1.15 1.60
H 0.51 -1.38 -1.83
H -1.18 -1.26 1.51
H -2.43 0.52 -0.76
H -1.17 -0.96 -2.11
C 0.70 0.72 1.77
C -0.23 -0.58 -1.72
N 0.78 0.32 0.39
H -1.82 1.16 0.77

CO[P@@](=O)(O)OCC#N, C3H6NO4P:

Harmonic vibrations (cm^-1): 30, 39, 86, 109, 169, 212, 224, 266, 337, 342, 399, 442, 473, 532, 596, 789, 873, 928, 956, 1038, 1053, 1101, 1136, 1193, 1221, 1310, 1321, 1411, 1487, 1497, 1511, 1516, 2302, 3061, 3080, 3146, 3148, 3181, 3850
Zero-point energy: 2.874 eV
Entropy at 298.15 K (vibrations below 60 cm^-1 counted as 60): 424.3 J/(mol K)
Rotational constants (GHz): 2.182, 1.116, 0.893

15
CO[P@@](=O)(O)OCC#N C3H6NO4P
C -1.68 0.29 -1.64
H 2.69 -0.66 1.61
H -1.96 -0.30 2.23
O -0.48 1.47 0.94
C 2.01 -0.19 0.91
C 2.50 -0.42 -0.46
H -1.50 -0.05 -2.65
O -0.72 -0.39 -0.82
H -2.68 0.02 -1.33
N 2.91 -0.58 -1.52
H 1.96 0.89 1.10
O -1.71 -0.73 1.41
O 0.73 -0.78 1.11
H -1.53 1.37 -1.56
P -0.55 0.04 0.67

COCOCCc1ccccc1, C10H14O2:

Harmonic vibrations (cm^-1): 27, 51, 58, 106, 133, 174, 226, 240, 281, 355, 384, 410, 452, 506, 572, 629, 645, 710, 766, 784, 848, 859, 924, 951, 985, 988, 1004, 1018, 1023, 1051, 1069, 1097, 1121, 1156, 1172, 1183, 1189, 1199, 1223, 1233, 1253, 1278, 1332, 1339, 1362, 1373, 1416, 1438, 1480, 1484, 1489, 1498, 1513, 1520, 1524, 1534, 1632, 1654, 3004, 3010, 3022, 3047, 3065, 3080, 3092, 3100, 3148, 3166, 3178, 3188, 3196, 3207
Zero-point energy: 6.102 eV
Entropy at 298.15 K (vibrations below 60 cm^-1 counted as 60): 450.8 J/(mol K)
Rotational constants (GHz): 1.432, 0.659, 0.561

26
COCOCCc1ccccc1 C10H14O2
H 0.86 -0.88 0.94
C 1.68 -0.72 1.64
H 2.58 -1.19 1.25
C -0.74 1.62 -1.08
H -1.62 2.26 -0.95
H 0.52 3.13 -0.16
O 1.90 0.66 1.88
C -1.73 -2.51 -0.43
H -0.29 -2.93 -1.96
H 2.59 2.35 1.09
C -0.49 -0.83 -1.62
C -2.38 -1.52 0.30
H -0.35 1.79 -2.08
H -3.11 -1.78 1.04
H 0.26 -0.56 -2.35
H -0.05 1.86 0.95
H 1.43 -1.17 2.60
H -1.97 -3.55 -0.25
C -1.12 0.18 -0.89
C -2.07 -0.18 0.07
H -2.57 0.59 0.64
C -0.79 -2.16 -1.39
H 3.29 0.85 0.38
C 2.38 1.33 0.76
C 0.31 2.06 -0.07
O 1.49 1.32 -0.32

CC/C=C/C(=O)CN, C6H11NO:

Harmonic vibrations (cm^-1): 52, 62, 116, 120, 189, 199, 237, 289, 297, 396, 529, 534, 717, 723, 842, 876, 911, 922, 960, 1012, 1024, 1089, 1111, 1130, 1169, 1174, 1297, 1310, 1333, 1384, 1390, 1394, 1423, 1463, 1475, 1508, 1515, 1679, 1688, 1760, 3025, 3029, 3044, 3053, 3068, 3118, 3126, 3154, 3175, 3506, 3580
Zero-point energy: 4.474 eV
Entropy at 298.15 K (vibrations below 60 cm^-1 counted as 60): 407.2 J/(mol K)
Rotational constants (GHz): 5.612, 0.840, 0.744

19
CC/C=C/C(=O)CN C6H11NO
H -2.84 0.71 1.41
H 2.01 -3.00 -1.93
O -0.19 -1.40 -1.94
H 2.16 -1.65 0.04
H -0.67 1.02 2.65
H 2.51 -0.28 -0.98
H 0.64 0.36 0.73
C 1.97 -1.23 -0.95
H -0.29 2.40 1.61
N 2.51 -2.12 -1.96
H -1.67 2.47 2.71
H -2.47 2.07 0.40
C -2.01 1.25 0.96
H -1.96 -0.08 -0.81
C -1.34 0.34 -0.02
C 0.49 -0.92 -1.06
H 2.31 -1.74 -2.88
C -1.10 1.82 2.04
C -0.05 -0.01 -0.02